## Effects of one substituent (computed, gas phase, 298.15 K, from a machine-learned potential, ±0.03 eV)

### Bond dissociation enthalpy

{"substituent": "H", "molecule": "C=CCCCN", "product": "C=CCCC[NH] + [H]", "bond_dissociation_enthalpy_ev": 4.299}
{"substituent": "4-fluorophenyl", "molecule": "C=CCCC(N)c1ccc(F)cc1", "product": "C=CCCC([NH])c1ccc(F)cc1 + [H]", "bond_dissociation_enthalpy_ev": 4.341}
{"substituent": "methylthio", "molecule": "C=CCCC(N)SC", "product": "C=CCCC([NH])SC + [H]", "bond_dissociation_enthalpy_ev": 4.347}
{"substituent": "ethyl", "molecule": "C=CCCC(N)CC", "product": "C=CCCC([NH])CC + [H]", "bond_dissociation_enthalpy_ev": 4.348}
{"substituent": "2-thienyl", "molecule": "C=CCCC(N)c1cccs1", "product": "C=CCCC([NH])c1cccs1 + [H]", "bond_dissociation_enthalpy_ev": 4.353}
{"substituent": "2-furyl", "molecule": "C=CCCC(N)c1ccco1", "product": "C=CCCC([NH])c1ccco1 + [H]", "bond_dissociation_enthalpy_ev": 4.397}
{"substituent": "phenoxy", "molecule": "C=CCCC(N)Oc1ccccc1", "product": "C=CCCC([NH])Oc1ccccc1 + [H]", "bond_dissociation_enthalpy_ev": 4.443}
{"substituent": "cyano", "molecule": "C=CCCC(N)C#N", "product": "C=CCCC([NH])C#N + [H]", "bond_dissociation_enthalpy_ev": 4.444}

### Hydrolysis of the C(=O)-N bond with O

{"substituent": "chloro", "molecule": "CN(CCl)C(=O)CCc1ccccc1", "product": "CNCCl + O=C(O)CCc1ccccc1", "reaction_enthalpy_ev": 0.107}
{"substituent": "fluoro", "molecule": "CN(CF)C(=O)CCc1ccccc1", "product": "CNCF + O=C(O)CCc1ccccc1", "reaction_enthalpy_ev": 0.112}
{"substituent": "nitro", "molecule": "CN(C[N+](=O)[O-])C(=O)CCc1ccccc1", "product": "CNC[N+](=O)[O-] + O=C(O)CCc1ccccc1", "reaction_enthalpy_ev": 0.116}
{"substituent": "bromo", "molecule": "CN(CBr)C(=O)CCc1ccccc1", "product": "CNCBr + O=C(O)CCc1ccccc1", "reaction_enthalpy_ev": 0.117}
{"substituent": "cyano", "molecule": "CN(CC#N)C(=O)CCc1ccccc1", "product": "CNCC#N + O=C(O)CCc1ccccc1", "reaction_enthalpy_ev": 0.160}
{"substituent": "ethynyl", "molecule": "C#CCN(C)C(=O)CCc1ccccc1", "product": "C#CCNC + O=C(O)CCc1ccccc1", "reaction_enthalpy_ev": 0.222}
{"substituent": "trifluoromethyl", "molecule": "CN(CC(F)(F)F)C(=O)CCc1ccccc1", "product": "CNCC(F)(F)F + O=C(O)CCc1ccccc1", "reaction_enthalpy_ev": 0.235}
{"substituent": "methoxycarbonyl", "molecule": "COC(=O)CN(C)C(=O)CCc1ccccc1", "product": "CNCC(=O)OC + O=C(O)CCc1ccccc1", "reaction_enthalpy_ev": 0.235}
{"substituent": "mercapto", "molecule": "CN(CS)C(=O)CCc1ccccc1", "product": "CNCS + O=C(O)CCc1ccccc1", "reaction_enthalpy_ev": 0.250}
{"substituent": "methoxy", "molecule": "COCN(C)C(=O)CCc1ccccc1", "product": "CNCOC + O=C(O)CCc1ccccc1", "reaction_enthalpy_ev": 0.256}
{"substituent": "acetyl", "molecule": "CC(=O)CN(C)C(=O)CCc1ccccc1", "product": "CNCC(C)=O + O=C(O)CCc1ccccc1", "reaction_enthalpy_ev": 0.265}
{"substituent": "formyl", "molecule": "CN(CC=O)C(=O)CCc1ccccc1", "product": "CNCC=O + O=C(O)CCc1ccccc1", "reaction_enthalpy_ev": 0.266}
{"substituent": "vinyl", "molecule": "C=CCN(C)C(=O)CCc1ccccc1", "product": "C=CCNC + O=C(O)CCc1ccccc1", "reaction_enthalpy_ev": 0.289}
{"substituent": "tert-butyl", "molecule": "CN(CC(C)(C)C)C(=O)CCc1ccccc1", "product": "CNCC(C)(C)C + O=C(O)CCc1ccccc1", "reaction_enthalpy_ev": 0.293}
{"substituent": "aminomethyl", "molecule": "CN(CCN)C(=O)CCc1ccccc1", "product": "CNCCN + O=C(O)CCc1ccccc1", "reaction_enthalpy_ev": 0.296}
{"substituent": "ethyl", "molecule": "CCCN(C)C(=O)CCc1ccccc1", "product": "CCCNC + O=C(O)CCc1ccccc1", "reaction_enthalpy_ev": 0.304}
{"substituent": "hydroxymethyl", "molecule": "CN(CCO)C(=O)CCc1ccccc1", "product": "CNCCO + O=C(O)CCc1ccccc1", "reaction_enthalpy_ev": 0.306}
{"substituent": "dimethylphosphino", "molecule": "CN(CP(C)C)C(=O)CCc1ccccc1", "product": "CNCP(C)C + O=C(O)CCc1ccccc1", "reaction_enthalpy_ev": 0.309}
{"substituent": "methylsulfonyl", "molecule": "CN(CS(C)(=O)=O)C(=O)CCc1ccccc1", "product": "CNCS(C)(=O)=O + O=C(O)CCc1ccccc1", "reaction_enthalpy_ev": 0.335}
{"substituent": "amino", "molecule": "CN(CN)C(=O)CCc1ccccc1", "product": "CNCN + O=C(O)CCc1ccccc1", "reaction_enthalpy_ev": 0.342}

### Loss of water

{"substituent": "formyl", "molecule": "COC(O)(CC=O)P(C)C", "product": "COC(=CC=O)P(C)C + O", "reaction_enthalpy_ev": 0.304}
{"substituent": "ethynyl", "molecule": "C#CCC(O)(OC)P(C)C", "product": "C#CC=C(OC)P(C)C + O", "reaction_enthalpy_ev": 0.411}
{"substituent": "hydroxy", "molecule": "COC(O)(CO)P(C)C", "product": "COC(=CO)P(C)C + O", "reaction_enthalpy_ev": 0.473}
{"substituent": "cyclopropyl", "molecule": "COC(O)(CC1CC1)P(C)C", "product": "COC(=CC1CC1)P(C)C + O", "reaction_enthalpy_ev": 0.481}
{"substituent": "H", "molecule": "COC(C)(O)P(C)C", "product": "C=C(OC)P(C)C + O", "reaction_enthalpy_ev": 0.524}
{"substituent": "phenoxy", "molecule": "COC(O)(COc1ccccc1)P(C)C", "product": "COC(=COc1ccccc1)P(C)C + O", "reaction_enthalpy_ev": 0.534}
{"substituent": "2-oxopropyl", "molecule": "COC(O)(CCC(C)=O)P(C)C", "product": "COC(=CCC(C)=O)P(C)C + O", "reaction_enthalpy_ev": 0.597}